Distorted molecules: calculated forces (eV/Å, ±0.009) and positions (Å); atoms in the order of the SMILES, hydrogens last

CC(=O)C(=O)CCC(=O)O

Energy above the relaxed shape: 0.95 eV

atom  Fx (eV/Å)  Fy (eV/Å)  Fz (eV/Å)  x (Å)  y (Å)  z (Å)
C1    1.00       3.96       4.18       -0.27  2.12   2.10
C2    -0.34      -2.50      -1.39      -0.92  1.57   1.00
O3    -1.10      0.83       -0.83      -1.82  2.04   0.37
C4    0.36       -1.98      -1.42      -0.46  0.17   0.66
O5    -0.69      0.49       -0.63      0.28   -0.44  1.42
C6    2.00       2.41       1.56       -0.98  -0.47  -0.71
C7    2.92       -0.34      -2.82      -0.18  -1.64  -1.09
C8    -2.31      3.14       0.07       1.35   -1.24  -1.41
O9    -0.41      -2.63      0.12       1.74   -0.06  -1.42
O10   2.75       0.59       -0.32      2.08   -2.27  -1.76
H11   1.01       -1.52      -0.36      -0.75  3.15   2.31
H12   -0.53      -0.03      -0.33      0.82   2.22   2.01
H13   -0.19      -0.10      -0.77      -0.37  1.56   3.05
H14   -2.19      -0.39      0.30       -1.96  -0.74  -0.58
H15   0.00       -0.61      0.26       -0.94  0.36   -1.45
H16   0.32       0.48       1.01       -0.55  -2.12  -2.05
H17   -0.53      -0.72      1.10       -0.03  -2.42  -0.40
H18   -2.04      -1.07      0.28       3.01   -1.87  -1.93

O=C(COO)Cc1ccccc1

Energy above the relaxed shape: 5.50 eV

atom  Fx (eV/Å)  Fy (eV/Å)  Fz (eV/Å)  x (Å)  y (Å)  z (Å)
O1    -1.06      1.37       -0.13      0.06   0.49   2.85
C2    3.23       -4.13      0.28       -0.55  0.64   1.80
C3    0.36       -2.10      -1.27      -0.75  1.93   1.07
O4    -1.40      -1.47      -0.24      -0.21  3.06   1.70
O5    -0.71      1.68       0.07       -1.13  3.09   2.82
C6    -4.78      7.68       -5.20      -0.74  -0.90  1.03
C7    -5.37      0.69       10.96      -0.02  -0.95  -0.45
C8    8.53       -1.80      -0.27      1.24   -0.99  -0.20
C9    3.97       -0.60      -7.03      1.89   -1.13  -1.37
C10   -2.22      -0.20      4.65       1.32   -1.08  -2.78
C11   5.74       0.72       7.85       -0.07  -0.96  -2.77
C12   -2.95      -1.25      -5.63      -0.70  -0.73  -1.51
H13   -1.31      1.52       0.58       -1.77  1.82   0.73
H14   1.33       1.00       0.03       -0.37  1.62   0.08
H15   0.90       -0.61      0.23       -0.76  2.49   3.47
H16   1.51       -0.93      -0.70      -1.90  -0.79  1.02
H17   1.95       -3.78      3.79       -0.55  -1.51  1.76
H18   -2.56      0.69       -0.44      2.00   -1.21  0.63
H19   -0.99      0.57       1.25       2.98   -1.39  -1.54
H20   0.79       -0.07      -0.33      1.85   -1.25  -3.68
H21   -5.16      0.60       -8.05      -0.59  -0.87  -3.52
H22   0.21       0.46       -0.40      -1.79  -0.80  -1.40

O=C(O)C(C(=O)O)C1CC1

Energy above the relaxed shape: 2.44 eV

atom  Fx (eV/Å)  Fy (eV/Å)  Fz (eV/Å)  x (Å)  y (Å)  z (Å)
O1    0.03       -0.03      0.15       1.58   -1.12  -1.73
C2    -0.13      0.09       -0.50      0.96   -0.14  -1.40
O3    0.23       -0.39      0.19       0.31   0.61   -2.29
C4    -0.33      0.42       -0.40      0.85   0.24   0.08
C5    -3.14      4.46       -3.45      0.55   1.69   0.33
O6    4.49       -5.44      5.51       -0.24  2.65   -0.63
O7    -0.88      0.03       -1.75      0.99   2.09   1.53
C8    -0.14      0.07       0.05       -0.25  -0.57  0.78
C9    0.00       -0.04      0.06       -1.55  -0.87  0.09
C10   -0.01      -0.04      -0.04      -0.57  -1.97  0.38
H11   -0.19      0.50       0.14       -0.05  1.39   -1.83
H12   0.05       0.13       0.05       1.80   -0.01  0.54
H13   -0.04      0.17       0.01       0.72   3.01   1.64
H14   0.00       0.01       0.00       -0.30  -0.34  1.83
H15   0.02       0.03       -0.02      -1.66  -0.57  -0.94
H16   0.03       0.01       -0.01      -2.46  -0.81  0.68
H17   0.02       0.02       0.00       -0.81  -2.66  1.18
H18   0.01       0.00       0.00       -0.04  -2.40  -0.45

O/N=C(/CB(O)O)Cc1ccccc1

Energy above the relaxed shape: 4.58 eV

atom  Fx (eV/Å)  Fy (eV/Å)  Fz (eV/Å)  x (Å)  y (Å)  z (Å)
O1    5.34       -1.35      -9.15      -2.79  0.68   1.04
N2    1.27       -1.94      -0.90      -1.87  -0.32  1.30
C3    -4.05      0.24       10.30      -1.11  -0.79  0.25
C4    2.39       2.04       -6.61      -0.27  -1.92  0.75
B5    1.25       -3.37      6.94       -0.01  -2.31  2.10
O6    -2.18      3.88       -5.96      0.93   -3.46  2.34
O7    -0.34      0.26       -2.45      -0.64  -1.84  3.27
C8    1.49       -3.01      -6.92      -1.13  -0.17  -0.94
C9    0.50       2.30       -4.30      0.08   0.63   -1.07
C10   -1.51      1.94       7.09       1.01   0.45   -2.29
C11   -0.44      -0.49      -1.91      2.09   1.31   -2.13
C12   -3.73      -1.87      0.63       2.13   2.51   -1.42
C13   1.31       -1.07      -0.43      0.98   2.84   -0.64
C14   1.09       1.19       0.92       -0.06  1.89   -0.49
H15   -4.44      1.31       7.53       -3.29  0.89   1.70
H16   0.16       -0.82      -0.06      -0.62  -2.74  0.14
H17   -2.00      -0.76      1.11       0.81   -1.68  0.24
H18   0.16       -0.96      5.04       0.98   -3.64  3.20
H19   1.47       -0.72      0.47       -1.40  -1.25  2.95
H20   -1.93      1.23       -0.11      -1.99  0.33   -1.18
H21   -0.30      1.46       1.36       -1.03  -1.03  -1.76
H22   0.12       -1.09      -1.13      1.07   -0.53  -2.65
H23   1.42       0.60       -0.31      2.84   0.98   -2.81
H24   2.01       1.76       0.07       2.92   3.12   -1.60
H25   -0.05      0.37       -0.26      0.95   3.73   -0.03
H26   1.00       -1.14      -0.96      -0.90  2.23   0.20

FC(F)(F)c1ccc(CO[SiH2]C2CCC2)cc1

Energy above the relaxed shape: 1.31 eV

atom  Fx (eV/Å)  Fy (eV/Å)  Fz (eV/Å)  x (Å)  y (Å)  z (Å)
F1    0.94       -0.87      0.74       -3.75  2.28   -1.27
C2    -1.41      4.07       0.74       -3.81  1.35   -0.26
F3    -0.91      -1.56      -0.06      -5.05  0.93   -0.36
F4    0.75       -0.97      -1.22      -3.84  2.10   0.93
C5    0.41       -0.35      -3.53      -2.75  0.35   -0.28
C6    -0.71      0.82       1.85       -2.24  -0.08  -1.55
C7    0.39       -1.98      -1.37      -1.25  -1.00  -1.56
C8    1.69       -0.24      0.22       -0.82  -1.61  -0.38
C9    -1.14      0.77       -0.86      0.31   -2.67  -0.43
O10   -0.27      0.03       0.86       1.29   -2.65  0.55
Si11  0.66       1.70       -0.83      2.46   -1.52  0.61
C12   -0.06      -2.78      0.89       1.91   0.32   0.89
C13   2.94       1.55       2.74       3.03   1.33   0.92
C14   2.13       0.56       -1.73      2.08   2.33   0.23
C15   -4.01      0.95       0.58       1.31   1.13   -0.24
C16   -0.78      0.84       -2.28      -1.30  -1.19  0.83
C17   0.22       -0.02      2.58       -2.28  -0.21  0.83
H18   -0.51      0.59       -0.83      -2.59  0.31   -2.46
H19   0.06       0.59       1.06       -0.93  -1.41  -2.55
H20   0.48       -0.13      -0.41      0.72   -2.57  -1.42
H21   -0.22      -0.95      0.08       -0.19  -3.61  -0.39
H22   -0.05      -0.15      0.40       3.06   -1.45  -0.78
H23   -0.44      -0.03      -0.12      3.51   -1.92  1.59
H24   0.18       0.33       -0.35      1.29   0.34   1.81
H25   -0.70      -0.17      -0.37      3.94   1.09   0.35
H26   -1.51      -0.68      -1.85      3.54   1.65   1.95
H27   -0.74      0.44       0.56       1.60   2.94   0.96
H28   -0.31      -0.37      0.79       2.51   2.97   -0.58
H29   0.86       -0.50      -1.30      1.52   0.80   -1.21
H30   1.37       -0.49      0.29       0.17   1.29   -0.26
H31   0.77       -0.91      2.31       -0.89  -1.58  1.68
H32   -0.09      -0.09      0.43       -2.64  0.19   1.76

C=CC[C@@H]1CC[C@@H](Br)C1=O

Energy above the relaxed shape: 1.78 eV

atom  Fx (eV/Å)  Fy (eV/Å)  Fz (eV/Å)  x (Å)  y (Å)  z (Å)
C1    -0.61      -0.72      -0.47      -0.70  2.37   1.17
C2    1.75       1.94       0.52       -1.21  1.11   1.08
C3    -1.61      -5.36      2.93       -1.63  0.51   -0.21
C4    1.62       0.83       3.96       -0.64  -0.53  -0.84
C5    0.57       -0.09      -1.55      -0.08  -1.60  0.16
C6    -1.04      1.70       -1.59      1.34   -1.16  0.58
C7    2.44       -0.02      1.20       1.83   -0.41  -0.68
Br8   -0.25      0.46       0.35       2.44   -1.72  -2.05
C9    -0.06      -13.51     7.61       0.60   0.28   -1.24
O10   -0.28      14.10      -8.71      0.53   1.19   -1.81
H11   -0.27      -0.34      -0.58      -0.32  2.80   2.11
H12   0.04       -0.29      0.63       -0.69  3.01   0.27
H13   -0.44      -0.43      -0.12      -1.10  0.53   1.99
H14   -0.78      3.58       -3.24      -1.77  1.19   -0.90
H15   1.89       1.01       -0.26      -2.66  -0.05  -0.06
H16   -1.23      -0.98      -2.26      -1.04  -0.99  -1.65
H17   -0.15      -0.01      0.02       0.01   -2.55  -0.36
H18   -0.90      -0.28      1.31       -0.72  -1.73  0.97
H19   0.45       -0.40      0.37       1.19   -0.34  1.30
H20   0.24       -0.25      0.43       2.00   -1.94  0.88
H21   -1.39      -0.95      -0.55      2.73   0.27   -0.48

C/C(=C\[Si](C)(C)C)c1ccc(C(F)(F)F)cc1

Energy above the relaxed shape: 10.97 eV

atom  Fx (eV/Å)  Fy (eV/Å)  Fz (eV/Å)  x (Å)  y (Å)  z (Å)
C1    -6.26      -7.64      -13.71     0.22   -1.57  1.49
C2    -0.75      -1.56      2.17       0.05   -0.46  0.35
C3    2.40       2.52       -2.06      0.23   -0.62  -0.97
Si4   1.10       0.70       2.68       1.21   -1.90  -2.05
C5    -2.14      -3.17      -0.03      0.23   -3.35  -2.00
C6    -2.04      2.82       -8.93      2.99   -2.37  -1.25
C7    -3.23      -4.74      -0.73      1.28   -1.28  -3.74
C8    -1.10      2.42       -0.69      -0.46  0.79   0.95
C9    5.22       2.11       -5.23      -1.55  0.76   2.07
C10   -0.49      -0.86      0.97       -1.94  1.91   2.57
C11   -9.94      -0.54      8.41       -1.47  3.11   2.08
C12   -0.17      -1.39      -3.11      -2.19  4.31   2.64
F13   -1.09      0.00       2.07       -3.05  4.04   3.56
F14   1.00       -0.19      0.63       -2.92  5.01   1.70
F15   1.08       3.71       2.00       -1.18  4.98   3.04
C16   10.40      0.16       -14.71     -0.73  3.36   1.18
C17   -15.71     -2.04      16.34      -0.08  2.01   0.38
H18   6.06       3.21       8.51       0.78   -1.25  2.12
H19   1.19       2.23       1.40       -0.69  -2.31  1.51
H20   -0.80      2.97       2.01       0.82   -2.56  0.82
H21   -0.97      -2.53      1.35       0.31   0.46   -1.56
H22   0.21       -0.08      0.07       0.10   -3.66  -0.96
H23   -0.15      0.90       0.28       0.56   -4.27  -2.54
H24   0.39       -0.05      -0.24      -0.82  -3.14  -2.29
H25   0.06       0.06       -0.66      3.37   -3.13  -1.94
H26   1.47       1.01       1.37       3.48   -1.48  -1.54
H27   -0.47      -2.85      7.36       2.87   -2.91  -0.50
H28   -0.18      -0.35      0.37       0.29   -1.06  -4.16
H29   3.71       6.01       -0.67      1.73   -0.45  -3.83
H30   0.23       -0.16      -0.04      1.72   -2.00  -4.41
H31   -1.48      -4.57      2.30       -1.51  -0.17  2.35
H32   -0.83      0.27       0.96       -2.61  1.88   3.37
H33   -0.30      -2.59      2.12       -0.57  4.39   0.57
H34   13.62      4.22       -12.57     0.52   2.23   -0.15